## Computed conformers (isolated molecules, atoms numbered as in the SMILES, hydrogens last, ±0.1 kcal/mol)

### CC(=O)C/C=C\OCB(O)O

| conformer | shape | relative energy (kcal/mol) |
| --- | --- | --- |
| 1 | C1-C2-C4-C5 162°; C2-C4-C5-C6 76°; C5-C6-O7-C8 -162°; C6-O7-C8-B9 73°; O7-C8-B9-O10 -175°; hydrogen bond O11-H···O3 1.86 Å | 0.00 |
| 2 | C1-C2-C4-C5 80°; C2-C4-C5-C6 74°; C5-C6-O7-C8 -166°; C6-O7-C8-B9 157°; O7-C8-B9-O10 165°; hydrogen bond O11-H···O3 1.99 Å | 4.26 |
| 3 | C1-C2-C4-C5 -60°; C2-C4-C5-C6 94°; C5-C6-O7-C8 167°; C6-O7-C8-B9 174°; O7-C8-B9-O10 173° | 8.91 |
| 4 | C1-C2-C4-C5 -169°; C2-C4-C5-C6 113°; C5-C6-O7-C8 -129°; C6-O7-C8-B9 70°; O7-C8-B9-O10 26° | 9.53 |

### CC(C)(C)[C@@H]1CCC(=O)[C@H](F)C1

| conformer | shape | relative energy (kcal/mol) |
| --- | --- | --- |
| 1 | C1-C2-C5-C6 55° | 0.00 |
| 2 | C1-C2-C5-C6 54° | 1.16 |
| 3 | C1-C2-C5-C6 -49° | 1.91 |
| 4 | C1-C2-C5-C6 -77° | 2.28 |

### CC(=O)Nc1cccc2cnnnc12

| conformer | shape | relative energy (kcal/mol) |
| --- | --- | --- |
| 1 | C1-C2-N4-C5 -178°; C2-N4-C5-C6 -1° | 0.00 |
| 2 | C1-C2-N4-C5 -1°; C2-N4-C5-C6 1° | 6.12 |

### C[P@@](CN(CF)CS)c1nnco1

| conformer | shape | relative energy (kcal/mol) |
| --- | --- | --- |
| 1 | C1-P2-C3-N4 47°; P2-C3-N4-C5 -127°; C3-N4-C5-F6 -67°; C3-N4-C7-S8 -153°; N4-C7-S8-H23 65° | 0.00 |
| 2 | C1-P2-C3-N4 -81°; P2-C3-N4-C5 150°; C3-N4-C5-F6 64°; C3-N4-C7-S8 163°; N4-C7-S8-H23 -65° | 0.97 |
| 3 | C1-P2-C3-N4 -80°; P2-C3-N4-C5 -79°; C3-N4-C5-F6 -67°; C3-N4-C7-S8 -72°; N4-C7-S8-H23 -64° | 1.03 |
| 4 | C1-P2-C3-N4 170°; P2-C3-N4-C5 -147°; C3-N4-C5-F6 -65°; C3-N4-C7-S8 -161°; N4-C7-S8-H23 65° | 1.13 |
| 5 | C1-P2-C3-N4 -80°; P2-C3-N4-C5 -76°; C3-N4-C5-F6 -65°; C3-N4-C7-S8 -166°; N4-C7-S8-H23 64° | 1.55 |

### N#C[C@@H](N)CC1CCC1

| conformer | shape | relative energy (kcal/mol) |
| --- | --- | --- |
| 1 | C2-C3-N4-H11 -57°; C2-C3-C5-C6 59°; C3-C5-C6-C7 171° | 0.00 |
| 2 | C2-C3-N4-H11 -58°; C2-C3-C5-C6 -61°; C3-C5-C6-C7 -76° | 0.56 |
| 3 | C2-C3-N4-H11 -56°; C2-C3-C5-C6 174°; C3-C5-C6-C7 -176° | 1.14 |
| 4 | C2-C3-N4-H11 -59°; C2-C3-C5-C6 170°; C3-C5-C6-C7 -174° | 1.29 |
| 5 | C2-C3-N4-H11 -59°; C2-C3-C5-C6 -65°; C3-C5-C6-C7 175° | 1.98 |

### CC(=O)[C@@H]1CN(P(C)C)c2nc(Br)sc2[C@@H]1C(=O)O

| conformer | shape | relative energy (kcal/mol) |
| --- | --- | --- |
| 1 | C1-C2-C4-C5 -59°; C5-N6-P7-C8 129°; C15-C16-C17-O18 24°; C16-C17-O19-H33 -177° | 0.00 |
| 2 | C1-C2-C4-C5 -62°; C5-N6-P7-C8 129°; C15-C16-C17-O18 -160°; C16-C17-O19-H33 177° | 0.95 |
| 3 | C1-C2-C4-C5 -44°; C5-N6-P7-C8 137°; C15-C16-C17-O18 86°; C16-C17-O19-H33 178° | 2.47 |
| 4 | C1-C2-C4-C5 -35°; C5-N6-P7-C8 55°; C15-C16-C17-O18 -98°; C16-C17-O19-H33 -177° | 3.06 |
| 5 | C1-C2-C4-C5 -162°; C5-N6-P7-C8 142°; C15-C16-C17-O18 -28°; C16-C17-O19-H33 175° | 3.23 |